Tautomeric equilibria, computed (isolated molecules, 298.15 K, from a machine-learned potential, ±0.016 eV):

tautomer A: tautomer B; ΔH (A to B) (eV); ΔG (A to B) (eV)
O=C1CC(S)CCN1: OC1=CC(S)CCN1; 0.853; 0.865
O=C1CC(S)CCN1: OC1=NCCC(S)C1; 0.401; 0.415
O=[N+]([O-])c1coc(S)n1: O=[N+]([O-])c1coc(=S)[nH]1; -0.007; 0.014
CC(N)C(=O)OCCl: C=C(N)C(O)OCCl; 0.843; 0.872
CC(N)C(=O)OCCl: CC(=N)C(O)OCCl; 0.605; 0.617
CC(N)C(=O)OCCl: CC(N)=C(O)OCCl; 0.889; 0.902
C=C(O)CNC(C)=O: CC(=O)CN=C(C)O; 0.148; 0.154
C=C(O)CNC(C)=O: C=C(O)NC=C(C)O; 0.963; 0.961
C=C(O)CNC(C)=O: CC(=O)NC=C(C)O; -0.151; -0.148
C=C(O)CNC(C)=O: C=C(O)CNC(=C)O; 1.152; 1.175